Calculated conformers (isolated molecules, atoms numbered as in the SMILES, hydrogens last, from a machine-learned potential, ±0.4 kJ/mol)

CCOc1ncc(C)nn1:

conformer: shape | relative energy (kJ/mol)
1: C1-C2-O3-C4 -179°; C2-O3-C4-N5 180° | 0.00
2: C1-C2-O3-C4 -80°; C2-O3-C4-N5 179° | 1.84
3: C1-C2-O3-C4 180°; C2-O3-C4-N5 0° | 5.29
4: C1-C2-O3-C4 -81°; C2-O3-C4-N5 -2° | 7.28

CCOc1ncc(CO[C@H]2C[C@H]3CCCN[C@H]3C2)o1:

1: C1-C2-O3-C4 -180°; C2-O3-C4-N5 -1°; C6-C7-C8-O9 111°; C7-C8-O9-C10 -65°; C8-O9-C10-C11 88°; C11 on C12 axial; C18 on C17 equatorial; hydrogen bond N16-H···O9 2.26 Å | 0.00
2: C1-C2-O3-C4 -179°; C2-O3-C4-N5 -1°; C6-C7-C8-O9 117°; C7-C8-O9-C10 -64°; C8-O9-C10-C11 84°; C11 on C12 axial; C18 on C17 equatorial | 4.64
3: C1-C2-O3-C4 -80°; C2-O3-C4-N5 -2°; C6-C7-C8-O9 -110°; C7-C8-O9-C10 61°; C8-O9-C10-C11 154°; C11 on C12 axial; C18 on C17 equatorial | 4.68
4: C1-C2-O3-C4 80°; C2-O3-C4-N5 2°; C6-C7-C8-O9 107°; C7-C8-O9-C10 171°; C8-O9-C10-C11 66°; C11 on C12 axial; C18 on C17 equatorial | 6.66
5: C1-C2-O3-C4 -177°; C2-O3-C4-N5 0°; C6-C7-C8-O9 18°; C7-C8-O9-C10 77°; C8-O9-C10-C11 70°; C11 on C12 axial; C18 on C17 equatorial | 9.47

CCOc1ncc(CO[C@H]2C[C@@H]3CCCN[C@H]3C2)o1:

1: C1-C2-O3-C4 -180°; C2-O3-C4-N5 0°; C6-C7-C8-O9 -113°; C7-C8-O9-C10 64°; C8-O9-C10-C11 158°; C11 on C12 equatorial; C18 on C17 equatorial | 0.00
2: C1-C2-O3-C4 -80°; C2-O3-C4-N5 -2°; C6-C7-C8-O9 -113°; C7-C8-O9-C10 71°; C8-O9-C10-C11 79°; C11 on C12 equatorial; C18 on C17 equatorial | 0.31
3: C1-C2-O3-C4 -179°; C2-O3-C4-N5 2°; C6-C7-C8-O9 -86°; C7-C8-O9-C10 -62°; C8-O9-C10-C11 178°; C11 on C12 equatorial; C18 on C17 equatorial | 0.68
4: C1-C2-O3-C4 -179°; C2-O3-C4-N5 0°; C6-C7-C8-O9 21°; C7-C8-O9-C10 77°; C8-O9-C10-C11 80°; C11 on C12 equatorial; C18 on C17 equatorial | 4.07
5: C1-C2-O3-C4 -179°; C2-O3-C4-N5 0°; C6-C7-C8-O9 -5°; C7-C8-O9-C10 178°; C8-O9-C10-C11 78°; C11 on C12 equatorial; C18 on C17 equatorial | 5.08

CCOc1ncc(CO[C@H]2C[C@@H]3CCCN[C@@H]3C2)o1:

1: C1-C2-O3-C4 -177°; C2-O3-C4-N5 2°; C6-C7-C8-O9 -112°; C7-C8-O9-C10 66°; C8-O9-C10-C11 71° | 0.00
2: C1-C2-O3-C4 80°; C2-O3-C4-N5 1°; C6-C7-C8-O9 112°; C7-C8-O9-C10 -67°; C8-O9-C10-C11 173° | 0.61
3: C1-C2-O3-C4 -80°; C2-O3-C4-N5 -4°; C6-C7-C8-O9 104°; C7-C8-O9-C10 175°; C8-O9-C10-C11 167° | 1.71
4: C1-C2-O3-C4 -179°; C2-O3-C4-N5 1°; C6-C7-C8-O9 -114°; C7-C8-O9-C10 57°; C8-O9-C10-C11 63° | 2.49
5: C1-C2-O3-C4 180°; C2-O3-C4-N5 -1°; C6-C7-C8-O9 -16°; C7-C8-O9-C10 -78°; C8-O9-C10-C11 170° | 8.56

CCOc1ncc(Cl)c2cc(S(N)(=O)=O)ncc12:

1: C1-C2-O3-C4 179°; C2-O3-C4-N5 -1°; C10-C11-S12-N13 -124°; C11-S12-N13-H26 125° | 0.00
2: C1-C2-O3-C4 81°; C2-O3-C4-N5 2°; C10-C11-S12-N13 124°; C11-S12-N13-H26 -126° | 1.88
3: C1-C2-O3-C4 -81°; C2-O3-C4-N5 -2°; C10-C11-S12-N13 123°; C11-S12-N13-H26 104° | 1.94
4: C1-C2-O3-C4 -180°; C2-O3-C4-N5 0°; C10-C11-S12-N13 -4°; C11-S12-N13-H26 118° | 9.22

CCOc1ncc(Cl)nc1O:

1: C1-C2-O3-C4 180°; C2-O3-C4-N5 0°; N9-C10-O11-H18 0° | 0.00
2: C1-C2-O3-C4 -179°; C2-O3-C4-N5 1°; N9-C10-O11-H18 180° | 0.60
3: C1-C2-O3-C4 -81°; C2-O3-C4-N5 -2°; N9-C10-O11-H18 -180° | 2.14